Computed conformers (isolated molecules, atoms numbered as in the SMILES, hydrogens last, machine-learned potential, ±0.1 kcal/mol)

O=C/C=C\C=C/[SiH3]

conformer	shape	energy above the lowest (kcal/mol)
1	O1-C2-C3-C4 180°; C3-C4-C5-C6 178°	0.00
2	O1-C2-C3-C4 -173°; C3-C4-C5-C6 52°	2.56
3	O1-C2-C3-C4 27°; C3-C4-C5-C6 -52°	4.24

O=C/C=C\C=C\[SiH3]

conformer	shape	energy above the lowest (kcal/mol)
1	O1-C2-C3-C4 -180°; C3-C4-C5-C6 180°	0.00
2	O1-C2-C3-C4 -1°; C3-C4-C5-C6 -180°	1.99
3	O1-C2-C3-C4 172°; C3-C4-C5-C6 -43°	2.87
4	O1-C2-C3-C4 -25°; C3-C4-C5-C6 30°	5.77

C#Cc1nc2c(o1)C[C@H](OCS)C[C@H]2S

conformer	shape	energy above the lowest (kcal/mol)
1	C8-C9-O10-C11 149°; C9-O10-C11-S12 -73°; O10-C11-S12-H22 -68°; C13-C14-S15-H26 167°	0.00
2	C8-C9-O10-C11 82°; C9-O10-C11-S12 71°; O10-C11-S12-H22 68°; C13-C14-S15-H26 171°	0.37
3	C8-C9-O10-C11 148°; C9-O10-C11-S12 -74°; O10-C11-S12-H22 -68°; C13-C14-S15-H26 -69°	0.85
4	C8-C9-O10-C11 83°; C9-O10-C11-S12 72°; O10-C11-S12-H22 68°; C13-C14-S15-H26 -55°	1.79

CCOc1ccc(N)cc1C#N

conformer	shape	energy above the lowest (kcal/mol)
1	C1-C2-O3-C4 179°; C2-O3-C4-C5 1°; C6-C7-N8-H20 -28°	0.00
2	C1-C2-O3-C4 -79°; C2-O3-C4-C5 -2°; C6-C7-N8-H20 156°	1.25
3	C1-C2-O3-C4 71°; C2-O3-C4-C5 -108°; C6-C7-N8-H20 -28°	1.93

CC(C)[C@H]1C=C1Cc1ccccc1

conformer	shape	energy above the lowest (kcal/mol)
1	C1-C2-C4-C5 85°; C5-C6-C7-C8 125°; C6-C7-C8-C9 -60°	0.00
2	C1-C2-C4-C5 -151°; C5-C6-C7-C8 2°; C6-C7-C8-C9 -92°	0.80
3	C1-C2-C4-C5 90°; C5-C6-C7-C8 0°; C6-C7-C8-C9 -90°	0.80
4	C1-C2-C4-C5 89°; C5-C6-C7-C8 -129°; C6-C7-C8-C9 68°	0.80
5	C1-C2-C4-C5 85°; C5-C6-C7-C8 -120°; C6-C7-C8-C9 -99°	0.80

CCCc1cc(S)nc(C(F)F)c1

conformer	shape	energy above the lowest (kcal/mol)
1	C1-C2-C3-C4 180°; C2-C3-C4-C5 93°; C5-C6-S7-H22 -180°; N8-C9-C10-F11 -143°	0.00
2	C1-C2-C3-C4 -65°; C2-C3-C4-C5 101°; C5-C6-S7-H22 179°; N8-C9-C10-F11 138°	0.01
3	C1-C2-C3-C4 180°; C2-C3-C4-C5 92°; C5-C6-S7-H22 180°; N8-C9-C10-F11 118°	0.03
4	C1-C2-C3-C4 64°; C2-C3-C4-C5 78°; C5-C6-S7-H22 -179°; N8-C9-C10-F11 -95°	0.07